Computed geometry (gas phase, Å, at the energy minimum):

**CC(C)(C)[C@@]1(OC(=O)c2ccccc2S(N)(=O)=O)CCCCCN1, C17H26N2O4S**

Rotational constants (GHz): 0.364, 0.164, 0.136

50
CC(C)(C)[C@@]1(OC(=O)c2ccccc2S(N)(=O)=O)CCCCCN1
C -0.483 -1.045 -2.975
C 0.345 0.136 -2.454
C 0.426 1.200 -3.554
C 1.758 -0.382 -2.179
C -0.326 0.760 -1.194
O -0.350 -0.316 -0.121
C 0.604 -0.554 0.761
O 1.691 -0.019 0.816
C 0.136 -1.542 1.791
C -1.116 -1.339 2.367
C -1.563 -2.150 3.404
C -0.767 -3.190 3.863
C 0.475 -3.421 3.280
C 0.929 -2.599 2.257
S 2.480 -3.028 1.495
N 3.556 -1.879 1.893
O 2.267 -2.944 0.089
O 2.926 -4.233 2.114
C 0.384 2.016 -0.687
C -0.077 2.538 0.677
C -1.220 3.548 0.599
C -2.340 3.139 -0.363
C -2.558 1.634 -0.470
N -1.697 1.008 -1.473
H 0.085 -1.556 -3.752
H -0.691 -1.767 -2.186
H -1.422 -0.723 -3.429
H 1.158 1.970 -3.313
H 0.745 0.724 -4.482
H -0.541 1.671 -3.720
H 2.191 -0.699 -3.128
H 1.766 -1.242 -1.513
H 2.408 0.382 -1.759
H -1.737 -0.536 1.996
H -2.533 -1.971 3.845
H -1.112 -3.832 4.661
H 1.095 -4.247 3.595
H 3.226 -0.958 1.617
H 3.847 -1.945 2.858
H 1.448 1.815 -0.655
H 0.217 2.783 -1.444
H -0.376 1.706 1.314
H 0.773 2.998 1.181
H -1.629 3.685 1.602
H -0.827 4.520 0.293
H -2.131 3.504 -1.370
H -3.270 3.613 -0.047
H -3.577 1.451 -0.810
H -2.465 1.161 0.516
H -2.128 0.159 -1.805

**CC(C)(C)C1(OC(F)(F)F)CCCC1, C10H17F3O**

Rotational constants (GHz): 0.926, 0.609, 0.483

31
CC(C)(C)C1(OC(F)(F)F)CCCC1
C -0.677 0.923 -2.132
C 0.409 0.365 -1.208
C 1.166 -0.728 -1.968
C 1.397 1.484 -0.873
C -0.230 -0.210 0.086
O -1.074 -1.286 -0.451
C -1.560 -2.270 0.292
F -1.991 -1.882 1.501
F -2.590 -2.809 -0.351
F -0.675 -3.259 0.506
C 0.809 -0.691 1.124
C 0.803 0.374 2.221
C -0.669 0.768 2.312
C -1.108 0.816 0.847
H -1.389 0.150 -2.412
H -1.225 1.744 -1.669
H -0.214 1.307 -3.040
H 0.500 -1.530 -2.277
H 1.969 -1.160 -1.371
H 1.617 -0.294 -2.861
H 1.808 1.878 -1.802
H 2.232 1.123 -0.272
H 0.928 2.313 -0.345
H 1.789 -0.850 0.681
H 0.500 -1.638 1.557
H 1.207 -0.002 3.159
H 1.402 1.236 1.924
H -0.828 1.715 2.824
H -1.223 -0.000 2.851
H -2.163 0.603 0.698
H -0.922 1.812 0.449

**CC(C)(C)[C@@]1(OC(F)(F)F)CN[C@@H](CCc2nnn[nH]2)S[C@@H]1Cl, C12H19ClF3N5OS**

Rotational constants (GHz): 0.434, 0.145, 0.122

42
CC(C)(C)[C@@]1(OC(F)(F)F)CN[C@@H](CCc2nnn[nH]2)S[C@@H]1Cl
C -0.614 -3.291 0.061
C -1.289 -2.006 -0.432
C -2.293 -2.366 -1.538
C -2.133 -1.475 0.737
C -0.244 -0.971 -1.000
O 0.144 -1.351 -2.357
C 0.918 -2.373 -2.744
F 1.600 -1.991 -3.813
F 0.202 -3.447 -3.106
F 1.792 -2.798 -1.827
C -0.837 0.417 -1.316
N -1.158 1.200 -0.131
C 0.005 1.599 0.628
C -0.379 2.586 1.717
C 0.773 2.977 2.649
C 1.959 3.512 1.926
N 2.246 4.781 1.739
N 3.395 4.804 1.010
N 3.804 3.610 0.754
N 2.914 2.781 1.327
S 0.743 0.119 1.389
C 1.032 -0.790 -0.132
Cl 2.338 0.034 -1.067
H -1.395 -3.985 0.373
H 0.012 -3.108 0.935
H -0.020 -3.792 -0.698
H -2.847 -1.492 -1.876
H -1.833 -2.835 -2.399
H -3.018 -3.063 -1.119
H -1.535 -1.230 1.609
H -2.704 -0.594 0.463
H -2.828 -2.269 1.013
H -1.747 0.274 -1.894
H -0.108 0.916 -1.963
H -1.675 2.026 -0.408
H 0.786 2.028 -0.011
H -0.759 3.485 1.226
H -1.192 2.162 2.307
H 1.073 2.122 3.255
H 0.433 3.756 3.327
H 2.989 1.781 1.223
H 1.451 -1.743 0.162

**CC(C)(C)[C@@]1(OC(F)(F)F)CN[C@@H](CCc2nnn[nH]2)S[C@H]1Cl, C12H19ClF3N5OS**

Rotational constants (GHz): 0.332, 0.153, 0.132

42
CC(C)(C)[C@@]1(OC(F)(F)F)CN[C@@H](CCc2nnn[nH]2)S[C@H]1Cl
C 1.881 2.626 -1.270
C 2.127 1.294 -0.548
C 2.271 0.228 -1.643
C 3.443 1.433 0.224
C 0.941 1.008 0.433
O 0.849 2.214 1.263
C -0.192 3.055 1.287
F 0.198 4.141 1.937
F -1.263 2.568 1.918
F -0.608 3.431 0.071
C -0.371 0.657 -0.307
N -0.672 -0.770 -0.287
C -1.196 -1.203 0.990
C -1.275 -2.719 1.100
C -1.962 -3.399 -0.094
C -3.266 -2.787 -0.461
N -4.470 -3.241 -0.191
N -5.338 -2.330 -0.715
N -4.706 -1.361 -1.283
N -3.400 -1.636 -1.136
S -0.266 -0.498 2.435
C 1.222 -0.040 1.561
Cl 2.138 -1.524 1.073
H 0.942 2.639 -1.821
H 2.686 2.773 -1.990
H 1.890 3.468 -0.583
H 2.518 -0.755 -1.257
H 3.082 0.534 -2.303
H 1.375 0.151 -2.259
H 4.224 1.755 -0.464
H 3.764 0.495 0.671
H 3.355 2.188 1.004
H -1.221 1.151 0.153
H -0.317 1.002 -1.336
H 0.146 -1.316 -0.533
H -2.194 -0.771 1.097
H -1.815 -2.956 2.017
H -0.269 -3.124 1.207
H -2.145 -4.444 0.148
H -1.305 -3.372 -0.963
H -2.665 -1.012 -1.432
H 1.865 0.445 2.289

**CC(C)(C)[C@@]1(OC(F)(F)F)CN[C@H](CCc2nnn[nH]2)S[C@@H]1Cl, C12H19ClF3N5OS**

Rotational constants (GHz): 0.353, 0.195, 0.160

42
CC(C)(C)[C@@]1(OC(F)(F)F)CN[C@H](CCc2nnn[nH]2)S[C@@H]1Cl
C 3.336 -0.628 -0.984
C 2.332 -1.256 -0.004
C 2.910 -1.020 1.402
C 2.320 -2.771 -0.243
C 0.900 -0.604 -0.186
O -0.173 -1.536 0.112
C -0.606 -1.871 1.332
F -1.037 -0.829 2.059
F 0.304 -2.492 2.089
F -1.625 -2.696 1.167
C 0.812 0.698 0.654
N -0.377 1.516 0.562
C -0.674 1.990 -0.756
C -1.853 2.961 -0.795
C -3.255 2.356 -0.928
C -3.666 1.451 0.180
N -4.301 1.807 1.276
N -4.488 0.664 1.991
N -3.997 -0.354 1.373
N -3.475 0.122 0.229
S -0.966 0.616 -1.946
C 0.612 -0.218 -1.654
Cl 0.598 -1.584 -2.798
H 4.329 -1.005 -0.742
H 3.128 -0.893 -2.019
H 3.375 0.459 -0.896
H 3.161 0.025 1.576
H 2.251 -1.359 2.197
H 3.835 -1.590 1.480
H 1.771 -3.298 0.530
H 3.352 -3.122 -0.214
H 1.900 -3.039 -1.207
H 1.663 1.311 0.345
H 0.966 0.454 1.700
H -1.170 1.060 0.991
H 0.216 2.512 -1.116
H -1.798 3.564 0.111
H -1.712 3.628 -1.646
H -3.348 1.827 -1.877
H -3.973 3.174 -0.944
H -2.977 -0.473 -0.416
H 1.403 0.447 -1.987

**CC(C)(C)[C@@]1(OC(F)(F)F)CN[C@H](CCc2nnn[nH]2)S[C@H]1Cl, C12H19ClF3N5OS**

Rotational constants (GHz): 0.423, 0.148, 0.129

42
CC(C)(C)[C@@]1(OC(F)(F)F)CN[C@H](CCc2nnn[nH]2)S[C@H]1Cl
C 1.895 -0.120 2.731
C 0.520 0.556 2.590
C 0.714 1.992 3.102
C -0.465 -0.173 3.508
C 0.010 0.584 1.108
O -0.914 1.704 0.905
C -2.184 1.834 1.307
F -2.870 0.692 1.407
F -2.807 2.608 0.427
F -2.295 2.436 2.498
C 1.134 0.964 0.127
N 0.707 1.198 -1.240
C 0.129 0.053 -1.875
C -0.195 0.341 -3.331
C -0.853 -0.826 -4.076
C -0.061 -2.083 -3.997
N 0.797 -2.523 -4.892
N 1.309 -3.678 -4.386
N 0.798 -3.945 -3.233
N -0.070 -2.953 -2.973
S -1.408 -0.542 -1.034
C -0.693 -0.712 0.611
Cl 0.421 -2.127 0.633
H 1.901 -1.154 2.408
H 2.164 -0.098 3.787
H 2.669 0.422 2.190
H 1.388 2.562 2.464
H -0.216 2.539 3.191
H 1.169 1.938 4.090
H -0.120 -0.081 4.537
H -1.469 0.247 3.463
H -0.517 -1.237 3.276
H 1.620 1.866 0.491
H 1.871 0.164 0.120
H 0.066 1.982 -1.274
H 0.848 -0.765 -1.803
H -0.853 1.210 -3.386
H 0.743 0.605 -3.819
H -0.947 -0.569 -5.128
H -1.858 -1.006 -3.691
H -0.573 -2.906 -2.100
H -1.503 -0.997 1.268